A distorted molecule, calculated positions (Å) and forces (eV/Å, ±0.009). Atoms in the order of the SMILES, hydrogens last

**CC[C@H]1O[C@@H]1C(C)(C)C**

Energy above the relaxed shape: 6.226 eV

25
positions, forces
C 0.399 -3.355 -1.475 0.706 0.893 -2.010
C -0.009 -1.689 -1.739 -0.620 -10.729 -2.885
C -0.126 -1.217 -0.553 -0.260 8.004 10.215
O 1.102 -0.841 0.414 0.984 -2.567 -1.026
C 0.568 0.194 -0.208 -4.685 -0.653 -2.790
C -0.197 1.168 0.499 2.353 0.495 9.656
C 1.040 1.943 1.347 0.315 3.688 -3.405
C -0.892 0.547 1.845 6.999 1.065 -1.254
C -1.038 2.182 -0.077 -0.768 0.830 -2.615
H -0.412 -3.683 -0.862 -0.426 -0.710 0.247
H 0.572 -4.028 -2.402 -0.725 1.287 1.325
H 1.349 -3.426 -0.907 -0.670 0.446 -0.179
H 0.769 -1.341 -2.099 7.511 3.283 -3.929
H -0.697 -1.648 -2.485 -2.738 0.304 -1.352
H -0.897 -1.420 0.154 -0.473 -0.302 0.133
H 0.900 0.807 -1.013 1.994 -0.694 -1.469
H 1.617 2.644 0.476 -1.073 -1.887 2.085
H 0.654 2.790 2.003 0.191 -1.391 -0.505
H 1.825 1.372 1.853 -0.580 -0.295 -0.182
H -1.702 0.251 1.488 -7.507 -2.984 -2.207
H -0.296 -0.245 2.289 -0.020 0.185 -0.027
H -0.985 1.375 2.427 -0.577 1.895 2.079
H -1.845 1.729 -0.616 -1.035 -0.596 0.029
H -1.501 2.985 0.545 1.042 -0.680 -0.272
H -0.486 2.525 -0.962 0.064 1.109 0.337